Geometry, calculated (isolated molecules, Å, at the energy minimum)

35
C11H12ClF5N4OS
H -4.7779 3.4537 -1.2048
H 2.7672 -2.6012 1.0768
C -2.5949 0.4381 -0.9884
H 3.1310 -1.3266 2.2514
S 1.7230 -0.7596 -1.0438
F 4.2963 2.3682 1.3900
H -0.6197 -3.3366 0.3501
H 0.9440 -0.2783 1.8206
H -0.0900 -3.0052 -1.3081
F 5.0399 0.3766 1.7581
H 3.9692 -0.9441 -0.2450
H -2.9423 4.5965 0.0014
F 5.0955 1.1868 -0.2255
C 4.3635 1.1475 0.8929
H -4.2953 -0.5984 -1.8053
C -3.8823 0.3418 -1.4760
C 0.4324 -1.4747 0.1149
O 3.1176 0.7094 0.6768
C -1.6788 -0.7660 -0.9547
Cl 0.3779 -2.3359 2.7420
C 3.0185 -0.6593 0.1974
C 2.5864 -1.5595 1.3396
F -1.0344 -0.8499 -2.1755
H 1.0871 -3.5071 -0.0985
H -0.6184 0.2797 0.3335
N -4.6679 1.4290 -1.5487
N -0.7855 -0.6970 0.1195
C -2.8382 2.6633 -0.6361
C 1.1021 -1.3031 1.4879
C 0.1813 -2.9266 -0.2593
F -2.4248 -1.9025 -0.9071
C -4.1528 2.5713 -1.1410
H -1.4585 3.8158 0.2812
N -2.0661 1.5876 -0.5589
N -2.3051 3.8662 -0.2576
SMILES: C[C@]1(NC(F)(F)c2cncc(N)n2)S[C@@H](OC(F)(F)F)C[C@@H]1Cl

40
C11H21N3O4S
O -3.1102 1.4486 -3.4381
O -3.3304 1.7693 -0.1219
H -2.2757 3.1315 1.0211
H -1.1312 1.5509 2.4097
H 1.9865 -3.2434 -1.8246
C 3.0238 -2.5341 -0.0662
C 2.7710 -2.5227 -1.5644
H 0.8211 2.3539 1.0477
S 2.0979 -1.9224 2.4721
O 2.3792 -1.2308 -2.0048
H 3.0516 -0.9851 2.3977
H -1.8980 2.4760 -1.4440
H 0.8295 2.0672 -0.6855
H 0.9718 -2.6967 0.5753
H 3.2511 -3.5452 0.2713
H 3.0049 0.2010 -0.4763
H 3.8901 -1.9108 0.1633
O 2.4089 0.3047 0.2749
C -1.6601 1.1218 1.5459
C -2.3808 1.5422 -1.1506
H -0.4387 3.0560 0.0310
N 0.1609 -0.2535 0.7758
H 0.3796 -1.6029 -1.5887
H -1.8636 -0.3081 -0.5896
C 0.1862 2.1794 0.1819
H -1.6825 -0.8445 2.1438
H 0.8413 0.0791 -1.8878
C -3.1839 1.0106 -2.3201
C 1.8077 -2.0018 0.6820
C -2.7146 2.1333 1.1005
C -0.6369 0.9117 0.4031
H 3.6714 -2.7770 -2.1184
C 1.1497 -0.8457 -1.4135
N -2.3333 -0.1379 1.8337
H -3.8504 0.1676 -2.0635
H 0.3801 -0.2208 1.7657
C 1.3565 -0.6466 0.0904
H -3.5155 2.1785 1.8375
H -3.0344 -0.0121 2.5505
N -1.3806 0.5589 -0.8168
SMILES: C[C@]1(N[C@]2(O)COCC[C@H]2S)N[C@@H](C=O)OC[C@H]1N

48
C18H26N2O2
C -0.7839 -0.8167 -0.6248
H -1.4094 0.5990 -2.1222
H 3.1936 -3.8858 3.4645
O -1.2989 3.7502 -4.6088
H 1.2631 -1.4020 -0.3501
N 0.3173 2.7073 -1.5314
C -0.5168 0.3776 -1.5362
C -0.8197 2.7239 -3.7537
H -2.5195 2.6203 -1.5039
H 2.9518 -5.6275 5.2244
H -0.0091 0.4174 1.7238
C -0.0955 4.7295 -2.8143
C 1.3211 -2.8140 1.9365
H -0.2826 5.5141 -2.0815
C -2.0396 3.5736 -1.7250
C 2.0869 -5.2852 4.6742
H 1.6980 -0.0107 1.6218
C -0.2817 -5.3815 4.2398
H -0.0738 5.3939 -4.8947
H -2.6971 4.1259 -2.3959
C -0.7741 5.0007 -4.1565
O 2.4422 -2.4346 1.6603
H -1.2565 -5.7991 4.4474
C -0.1416 -4.4014 3.2631
C 0.1040 -2.2574 1.2257
H -1.0139 -4.0658 2.7210
H 0.7209 -6.5825 5.7069
H -0.9409 1.8417 -0.0382
H 0.2919 0.1522 -2.2371
H -1.6072 5.6984 -4.0678
C -0.6710 3.3780 -2.3760
C -0.1029 1.5874 -0.7061
C 1.1148 -3.8621 2.9837
H 0.1583 2.3546 -4.0784
H 0.9814 4.6170 -2.9396
C 0.7999 0.1590 1.0311
C 0.8307 -5.8222 4.9466
H -1.9433 4.1334 -0.7938
N 1.0291 1.3087 0.1659
C 0.4124 -1.1130 0.2743
H -0.3643 -3.0858 0.6836
H -1.5441 1.9132 -3.7925
C 2.2285 -4.3128 3.6958
H -0.6291 -1.9411 1.9748
H -1.0369 -1.6964 -1.2203
H 1.8375 1.1372 -0.4234
H 0.7255 3.3851 -0.8977
H -1.6555 -0.6016 0.0046
SMILES: C[C@]1(N[C@H]2CC[C@H](CC(=O)c3ccccc3)CN2)CCOC1

48
C18H26N2O2
H -1.2487 -1.8336 -3.3061
H -1.9241 0.4170 -3.5335
H -3.9032 -0.7470 -0.5701
O 0.3000 -0.7337 3.0601
H -0.4104 -1.5491 -1.7747
C 0.6358 2.6329 1.9695
H -3.6757 1.8446 -2.7235
C 2.8903 -1.7776 0.7620
H 2.7434 2.4896 1.6983
C 3.1483 -2.7959 -0.1528
C -0.6776 1.9618 1.5727
C -0.6748 1.4655 0.1318
H 3.6701 -1.0633 0.9823
C 0.6695 -2.6429 1.0916
H 2.6105 0.8204 -0.1873
C 2.1726 0.6180 2.5094
H -0.8725 1.1037 2.2146
C -3.1942 1.8974 -1.7469
H 4.1179 -2.8580 -0.6268
H -4.0145 -0.5605 -2.3404
N 0.5428 0.6742 -0.0625
C -1.4570 0.2164 -2.5683
H -1.7072 -0.2592 0.2589
C 1.6472 -1.6887 1.3867
H -0.6985 2.3297 -0.5519
C 1.7668 1.4380 0.1242
C 1.2852 -0.6054 2.3580
H 3.2147 0.3301 2.3674
H -2.5245 2.7571 -1.7491
O -2.4443 -1.7207 -1.6194
H 0.1500 -4.3708 -0.0594
N -1.8622 0.6748 -0.1039
C -2.4372 0.6154 -1.4487
H -1.5092 2.6563 1.6953
C -3.3308 -0.6166 -1.4864
H 0.5376 0.2316 -0.9698
H -3.9522 2.0651 -0.9834
H 1.7852 2.3551 -0.4852
C 2.1639 -3.7278 -0.4541
C 1.8817 1.8251 1.5910
H 2.0602 0.9378 3.5456
H 2.3623 -4.5138 -1.1695
C 0.9211 -3.6498 0.1731
C -1.2944 -1.2913 -2.3611
H -0.5204 0.7715 -2.5407
H 0.6357 2.8449 3.0400
H -0.2887 -2.5661 1.5855
H 0.7095 3.5978 1.4576
SMILES: C[C@]1(N[C@H]2CC[C@@H](CC(=O)c3ccccc3)CN2)CCOC1

48
C18H26N2O2
H -0.3740 -2.9539 -0.9623
N -0.6473 1.5460 -0.1322
H -0.3391 -0.5257 -1.7894
H 3.1137 3.2427 3.2308
H -5.9095 -5.0139 -2.7231
O -2.6772 -1.4742 -2.2998
O 3.7081 5.1741 1.4778
C -4.9986 -4.9274 -2.1482
C 0.9261 -0.8269 -0.0780
C -3.3952 -5.8826 -0.6235
C 2.2912 2.7811 2.6856
H -1.2428 2.2691 0.2507
C 2.2743 3.3288 1.2653
H -1.3641 -2.4187 0.3710
C -0.4483 -0.8099 -0.7405
C 2.3415 4.8602 1.3208
H 5.4161 4.2537 0.8577
H 1.3561 3.0152 3.1947
C 0.6131 1.5728 0.5916
H 1.9522 5.2793 0.3826
H 1.0732 3.2677 -0.3861
H 0.4752 1.2780 1.6435
C -4.5662 -5.9942 -1.3636
H -3.0569 -6.7098 -0.0161
C -3.0837 -3.6336 -1.4495
H -4.5733 -2.9166 -2.7985
H -5.1415 -6.9086 -1.3295
H 4.3485 4.8004 -0.4475
C 3.6169 3.0024 0.5428
C 4.3791 4.3363 0.5439
H 1.7868 5.2800 2.1564
H 4.1695 2.2257 1.0698
H -2.2713 0.3270 -0.5680
H -1.4895 -0.0663 0.9769
N 1.0431 2.9591 0.5797
H -1.7487 -4.6298 -0.0830
H 2.5051 0.5407 0.4708
C -2.3202 -2.3493 -1.5367
C -1.0932 -2.1843 -0.6634
C 1.5535 0.5631 -0.0620
C -4.2598 -3.7548 -2.1931
H 3.4345 2.6542 -0.4721
C -1.3093 0.2504 -0.0656
H 1.5834 -1.5346 -0.5883
H 2.4398 1.7017 2.7034
H 1.7481 0.8952 -1.0853
C -2.6571 -4.7046 -0.6631
H 0.8174 -1.1850 0.9526
SMILES: C[C@]1(N[C@@H]2CC[C@@H](CC(=O)c3ccccc3)CN2)CCOC1

51
C16H30N4O
H -0.1741 -1.5641 -3.8773
C -1.5464 -0.9915 1.3910
H 5.2059 2.2170 0.2228
N 0.1920 -0.4321 -2.2857
H -3.8817 -1.8920 -1.1548
H 2.4185 2.6675 -0.6886
H 2.0174 0.5916 -3.6662
C 0.8187 1.2522 -0.5418
C 1.9460 1.2044 -2.7706
H 3.2218 1.9364 1.5050
H -3.2927 -2.2144 0.9490
C 4.6614 1.3166 -0.0583
H -0.5671 -0.6293 -1.6395
H -1.3398 -3.0544 1.9993
H 2.8560 -0.2064 -1.4643
H -1.2354 -0.3277 -3.7218
C 0.5887 0.9606 -2.0743
C -3.6541 -0.2825 0.1153
C -0.8853 -2.3627 1.2902
C 2.9234 0.8704 -1.6627
N -1.0113 -0.1213 0.3431
N -4.0554 -0.9161 -1.0160
H -1.0074 -2.7667 0.2844
C -1.4045 -0.4336 2.8250
C -3.1006 -1.1716 1.2088
H -2.4337 -2.0581 3.8126
N -0.2556 -0.5858 -3.6397
C 2.3145 1.5957 -0.4762
C -3.7313 -0.8395 2.5714
H 5.0613 0.6411 -2.1278
H 0.9592 -0.7865 0.1384
H -0.4435 -0.6833 3.2738
H 0.7510 0.4087 1.4197
H 2.0504 2.2544 -3.0578
H 0.2210 2.1238 -0.2619
C 3.2766 1.2579 0.6542
H 5.2798 0.4699 0.2364
C -2.5975 -1.0038 3.5806
H -0.1809 1.6350 -2.4700
C 0.4288 0.1268 0.4090
C 4.3787 1.2978 -1.5909
H 0.1791 -2.3092 1.5128
O -3.7442 0.9274 0.2423
H -4.6012 -1.4585 2.7849
H -1.4892 0.6558 2.7860
H 4.4873 2.3012 -2.0087
H -4.0505 0.2029 2.5522
H -2.7951 -0.4880 4.5189
H 3.0894 0.2483 1.0232
H -1.4950 0.7699 0.3976
H -4.3536 -0.3541 -1.7925
SMILES: C[C@]1(NC[C@H]2[C@H]3CCC[C@@H]3C[C@H]2NN)CCC[C@H]1C(N)=O